A distorted molecule, calculated positions (Å) and forces (eV/Å, ±0.009). Atoms in the order of the SMILES, hydrogens last

C=C[C@@H](CC#N)N/C=C/S(C)(=O)=O:

Energy above the relaxed shape: 1.388 eV

{"atoms": ["C", "C", "C", "C", "C", "N", "N", "C", "C", "S", "C", "O", "O", "H", "H", "H", "H", "H", "H", "H", "H", "H", "H", "H", "H"],
 "positions": [[-2.268, -1.181, -2.617], [-1.098, -0.548, -2.668], [-0.353, -0.002, -1.485], [0.255, 1.383, -1.804], [1.254, 1.291, -2.866], [2.032, 1.166, -3.711], [-1.194, 0.078, -0.318], [-0.7, 0.22, 0.938], [0.591, 0.136, 1.313], [0.983, 0.408, 2.979], [1.473, -1.176, 3.592], [-0.074, 0.738, 3.589], [2.141, 1.253, 3.03], [-2.78, -1.374, -1.684], [-2.734, -1.544, -3.521], [-0.605, -0.406, -3.623], [0.472, -0.682, -1.252], [0.723, 1.792, -0.911], [-0.536, 2.064, -2.117], [-2.149, 0.349, -0.467], [-1.44, 0.417, 1.704], [1.431, -0.017, 0.652], [1.769, -1.021, 4.626], [2.317, -1.535, 3.009], [0.63, -1.857, 3.531]],
 "forces": [[0.008, 0.008, -0.001], [-0.008, -0.003, -0.021], [-0.01, 0.012, 0.051], [0.002, -0.019, -0.042], [-0.044, 0.022, 0.055], [0.039, -0.01, -0.048], [-0.064, -0.027, -0.063], [0.179, -0.007, 0.102], [0.275, -0.072, -0.203], [15.653, -4.842, -8.818], [0.282, -0.007, -0.29], [-16.258, 5.25, 9.455], [0.061, -0.165, -0.152], [0.001, 0.002, -0.008], [0.003, 0.002, 0.005], [-0.006, -0.008, 0.015], [0.003, 0.003, -0.002], [0.01, 0.002, 0.02], [-0.001, -0.001, -0.002], [-0.025, 0.016, -0.022], [-0.038, -0.012, -0.051], [-0.07, -0.014, -0.082], [0.023, -0.001, 0.03], [-0.005, -0.095, 0.077], [-0.012, -0.035, -0.004]]}